Computed deprotonation enthalpies (gas phase, 298.15 K, machine-learned potential, ±0.4 kcal/mol):

CC(F)CCC#N:

ion formed	atom	deprotonation enthalpy (kcal/mol)
CC(F)C[CH-]C#N	C	369.1

CC(F)CCC=O:

ion formed	atom	deprotonation enthalpy (kcal/mol)
CC(F)C[CH-]C=O	C	357.8

CC(F)CCCN:

ion formed	atom	deprotonation enthalpy (kcal/mol)
CC(F)CCC[NH-]	N	391.6

CC(F)CCS:

ion formed	atom	deprotonation enthalpy (kcal/mol)
CC(F)CC[S-]	S	349.0

CC(F)CCS(C)(=O)=O:

ion formed	atom	deprotonation enthalpy (kcal/mol)
CC(F)C[CH-]S(C)(=O)=O	C	362.3
[CH2-]S(=O)(=O)CCC(C)F	C	363.8